# Isomers, computed (gas phase, 298.15 K)

## C16H26FN3O2S (±1.4 kJ/mol)

| isomer | ΔH relative to the lowest isomer listed (kJ/mol) |
| --- | --- |
| CO[C@H]1C[C@H]2CNC[C@H](CO[C@]3(F)C[C@@H](N)[C@]3(C#N)SC)[C@H]2C1 | 15.5 |
| CO[C@H]1C[C@H]2CNC[C@H](CO[C@@]3(F)C[C@@H](N)[C@]3(C#N)SC)[C@H]2C1 | 12.2 |
| CO[C@H]1C[C@H]2CNC[C@@H](CO[C@]3(F)C[C@@H](N)[C@]3(C#N)SC)[C@@H]2C1 | 6.6 |
| CO[C@H]1C[C@H]2CNC[C@H](CO[C@]3(F)C[C@H](N)[C@]3(C#N)SC)[C@@H]2C1 | 0.0 |

## C17H29N3O2Si (±1.4 kJ/mol)

| isomer | ΔH relative to the lowest isomer listed (kJ/mol) |
| --- | --- |
| C=C[C@H]1CCO[C@@H]([Si](C)(C)CCO[C@H]2CNc3c[nH]cc32)CN1 | 14.5 |
| C=C[C@H]1CCO[C@@H]([Si](C)(C)CCO[C@@H]2CNc3c[nH]cc32)CN1 | 8.4 |
| C=C[C@H]1CCO[C@H]([Si](C)(C)CCO[C@H]2CNc3c[nH]cc32)CN1 | 4.5 |
| C=C[C@H]1CCO[C@H]([Si](C)(C)CCO[C@@H]2CNc3c[nH]cc32)CN1 | 0.0 |

## C13H22N4O (±3 kJ/mol)

| isomer | ΔH relative to the lowest isomer listed (kJ/mol) |
| --- | --- |
| CC(C)(C/C=N\O)[C@H]1CC[C@@H]1CCc1c[nH]nn1 | 368.2 |
| CNc1nc(NC(C)=O)ccc1NCC(C)(C)C | 0.0 |

## C6H10O5S (±0.9 kJ/mol)

| isomer | ΔH relative to the lowest isomer listed (kJ/mol) |
| --- | --- |
| COC(=O)[C@H](O)/C=C\S(C)(=O)=O | 16.4 |
| COC(=O)[C@H](O)/C=C/S(C)(=O)=O | 0.0 |

## C12H22BCl2N3O2SSi2 (±1.4 kJ/mol)

| isomer | ΔH relative to the lowest isomer listed (kJ/mol) |
| --- | --- |
| C[Si](C)(C)C[Si@](C)(CCl)[C@@]1(B(O)O)SCCc2c(Cl)nnnc21 | 3.5 |
| C[Si](C)(C)C[Si@](C)(CCl)[C@]1(B(O)O)SCCc2c(Cl)nnnc21 | 0.0 |

## C4H7NO3S (±0.8 kJ/mol)

| isomer | ΔH relative to the lowest isomer listed (kJ/mol) |
| --- | --- |
| C[S@](=O)[N@]1C[C@@H]1C(=O)O | 11.2 |
| C[S@](=O)[N@@]1C[C@@H]1C(=O)O | 1.0 |
| C[S@](=O)[N@]1C[C@H]1C(=O)O | 0.0 |
| C[S@](=O)[N@@]1C[C@H]1C(=O)O | 0.0 |

## C8H14BrNO2 (±0.9 kJ/mol)

| isomer | ΔH relative to the lowest isomer listed (kJ/mol) |
| --- | --- |
| NC(=O)[C@H]1CCC[C@H]([C@@H](O)Br)C1 | 5.7 |
| NC(=O)[C@H]1CCC[C@H]([C@H](O)Br)C1 | 0.5 |
| NC(=O)[C@H]1CCC[C@@H]([C@H](O)Br)C1 | 0.3 |
| NC(=O)[C@H]1CCC[C@@H]([C@@H](O)Br)C1 | 0.0 |

## C6H12OSi (±0.8 kJ/mol)

| isomer | ΔH relative to the lowest isomer listed (kJ/mol) |
| --- | --- |
| C[C@H]1CC[C@H]([SiH3])C1=O | 0.4 |
| C[C@H]1CC[C@@H]([SiH3])C1=O | 0.0 |